# Electron affinities of radicals (calculated, isolated molecules, 298.15 K, ±0.02 eV)

radical	anion	electron affinity (eV)
FN1CCN([S])CC1	FN1CCN([S-])CC1	1.673